# Computed conformers (gas phase, atoms numbered as in the SMILES, hydrogens last, from a machine-learned potential, ±0.004 eV)

## O=C(N[C@@H]1C[C@@H](F)CO1)[C@]1(C(F)F)CC[C@@H]1CCn1cnnn1

| conformer | shape | ΔE (eV) |
| --- | --- | --- |
| 1 | O1-C2-N3-C4 9°; C2-N3-C4-C5 -162°; O1-C2-C10-C11 139°; C2-C10-C11-F12 -53°; C15-C16-C17-C18 171° | 0.000 |
| 2 | O1-C2-N3-C4 -7°; C2-N3-C4-C5 63°; O1-C2-C10-C11 -37°; C2-C10-C11-F12 173°; C15-C16-C17-C18 -179° | 0.032 |
| 3 | O1-C2-N3-C4 1°; C2-N3-C4-C5 -89°; O1-C2-C10-C11 149°; C2-C10-C11-F12 66°; C15-C16-C17-C18 65° | 0.116 |
| 4 | O1-C2-N3-C4 6°; C2-N3-C4-C5 -154°; O1-C2-C10-C11 133°; C2-C10-C11-F12 68°; C15-C16-C17-C18 -60° | 0.134 |
| 5 | O1-C2-N3-C4 -13°; C2-N3-C4-C5 62°; O1-C2-C10-C11 -45°; C2-C10-C11-F12 -72°; C15-C16-C17-C18 71° | 0.136 |

## O=C(N[C@@H]1C[C@@H](F)CO1)[C@]1(C(F)F)CC[C@H]1CCn1cnnn1

| conformer | shape | ΔE (eV) |
| --- | --- | --- |
| 1 | O1-C2-N3-C4 19°; C2-N3-C4-C5 -162°; O1-C2-C10-C11 124°; C2-C10-C11-F12 -179°; C15-C16-C17-C18 173°; hydrogen bond N3-H···N23 2.10 Å | 0.000 |
| 2 | O1-C2-N3-C4 2°; C2-N3-C4-C5 -163°; O1-C2-C10-C11 179°; C2-C10-C11-F12 -62°; C15-C16-C17-C18 -165° | 0.020 |
| 3 | O1-C2-N3-C4 -7°; C2-N3-C4-C5 59°; O1-C2-C10-C11 -121°; C2-C10-C11-F12 51°; C15-C16-C17-C18 -178° | 0.059 |
| 4 | O1-C2-N3-C4 -5°; C2-N3-C4-C5 58°; O1-C2-C10-C11 -132°; C2-C10-C11-F12 -68°; C15-C16-C17-C18 -71° | 0.128 |

## O=C(N[C@@H]1C[C@@H](/N=C/c2nn[nH]n2)C1(Br)Br)N1CCCCCSC1

| conformer | shape | ΔE (eV) |
| --- | --- | --- |
| 1 | O1-C2-N3-C4 7°; C2-N3-C4-C5 -162°; C5-C6-N7-C8 -138°; N7-C8-C9-N10 -180°; O1-C2-N17-C18 -6° | 0.000 |
| 2 | O1-C2-N3-C4 3°; C2-N3-C4-C5 -159°; C5-C6-N7-C8 -139°; N7-C8-C9-N10 -179°; O1-C2-N17-C18 8° | 0.084 |
| 3 | O1-C2-N3-C4 13°; C2-N3-C4-C5 -82°; C5-C6-N7-C8 -132°; N7-C8-C9-N10 -1°; O1-C2-N17-C18 -175° | 0.210 |
| 4 | O1-C2-N3-C4 -13°; C2-N3-C4-C5 40°; C5-C6-N7-C8 152°; N7-C8-C9-N10 -179°; O1-C2-N17-C18 -10° | 0.233 |
| 5 | O1-C2-N3-C4 12°; C2-N3-C4-C5 -150°; C5-C6-N7-C8 -136°; N7-C8-C9-N10 -179°; O1-C2-N17-C18 180° | 0.257 |

## O=C(N[C@@H]1C[C@H](/N=C/c2nn[nH]n2)C1(Br)Br)N1CCCCCSC1

| conformer | shape | ΔE (eV) |
| --- | --- | --- |
| 1 | O1-C2-N3-C4 9°; C2-N3-C4-C5 -163°; C5-C6-N7-C8 141°; N7-C8-C9-N10 1°; O1-C2-N17-C18 -18° | 0.000 |
| 2 | O1-C2-N3-C4 16°; C2-N3-C4-C5 -145°; C5-C6-N7-C8 137°; N7-C8-C9-N10 1°; O1-C2-N17-C18 179° | 0.067 |
| 3 | O1-C2-N3-C4 -1°; C2-N3-C4-C5 -115°; C5-C6-N7-C8 135°; N7-C8-C9-N10 -1°; O1-C2-N17-C18 1° | 0.070 |
| 4 | O1-C2-N3-C4 11°; C2-N3-C4-C5 -161°; C5-C6-N7-C8 140°; N7-C8-C9-N10 17°; O1-C2-N17-C18 -2° | 0.075 |